Conformers (computed, gas phase, atoms numbered as in the SMILES, hydrogens last, from a machine-learned potential, ±0.004 eV)

**C#C/C=C/[C@@H](C=O)CF**

conformer  shape                                                 energy above the lowest (eV)
1          C3-C4-C5-C6 112°; C4-C5-C6-O7 117°; C4-C5-C8-F9 64°   0.000
2          C3-C4-C5-C6 106°; C4-C5-C6-O7 146°; C4-C5-C8-F9 -55°  0.021
3          C3-C4-C5-C6 -23°; C4-C5-C6-O7 121°; C4-C5-C8-F9 60°   0.025
4          C3-C4-C5-C6 -127°; C4-C5-C6-O7 131°; C4-C5-C8-F9 66°  0.034

**C#C/C=C\[C@@H](C=O)CF**

conformer  shape                                                 energy above the lowest (eV)
1          C3-C4-C5-C6 84°; C4-C5-C6-O7 143°; C4-C5-C8-F9 -52°   0.000
2          C3-C4-C5-C6 -47°; C4-C5-C6-O7 150°; C4-C5-C8-F9 62°   0.044
3          C3-C4-C5-C6 -39°; C4-C5-C6-O7 153°; C4-C5-C8-F9 -58°  0.108
4          C3-C4-C5-C6 -116°; C4-C5-C6-O7 -9°; C4-C5-C8-F9 168°  0.150

**CC(=O)CCC(=O)[C@@H](O)N(C)C**

conformer  shape                                                                                                                      energy above the lowest (eV)
1          C1-C2-C4-C5 160°; C2-C4-C5-C6 -66°; C4-C5-C6-O7 -5°; C5-C6-C8-O9 178°; C6-C8-O9-H21 5°; hydrogen bond O9-H···O7 1.99 Å     0.000
2          C1-C2-C4-C5 175°; C2-C4-C5-C6 175°; C4-C5-C6-O7 -1°; C5-C6-C8-O9 178°; C6-C8-O9-H21 4°; hydrogen bond O9-H···O7 1.98 Å     0.089
3          C1-C2-C4-C5 169°; C2-C4-C5-C6 171°; C4-C5-C6-O7 -2°; C5-C6-C8-O9 177°; C6-C8-O9-H21 5°; hydrogen bond O9-H···O7 1.99 Å     0.090
4          C1-C2-C4-C5 -172°; C2-C4-C5-C6 -60°; C4-C5-C6-O7 149°; C5-C6-C8-O9 -179°; C6-C8-O9-H21 4°; hydrogen bond O9-H···O7 1.98 Å  0.104
5          C1-C2-C4-C5 177°; C2-C4-C5-C6 173°; C4-C5-C6-O7 -70°; C5-C6-C8-O9 172°; C6-C8-O9-H21 10°; hydrogen bond O9-H···O7 2.02 Å   0.119

**NC#CCC(F)F**

conformer  shape              energy above the lowest (eV)
1          C3-C4-C5-F6 -176°  0.000
2          C3-C4-C5-F6 59°    0.041